## Bond dissociation enthalpies (computed, gas phase, 298.15 K, from a machine-learned potential, ±0.02 eV)

### CC(=O)CCC(CCO)C(C)(C)C

bond  radicals formed                    bond dissociation enthalpy (eV)
C-C   [CH3] + CC(C)(C)C(CCO)CC[C]=O      3.652
C-C   C[C]=O + [CH2]CC(CCO)C(C)(C)C      3.615
C-C   [CH2]C(C)=O + [CH2]C(CCO)C(C)(C)C  3.524
C-C   [CH2]CC(C)=O + CC(C)(C)[CH]CCO     3.625
C-C   CC(=O)CC[CH]C(C)(C)C + [CH2]CO     3.648
C-C   [CH2]C(CCC(C)=O)C(C)(C)C + [CH2]O  3.606
C-O   [CH2]CC(CCC(C)=O)C(C)(C)C + [OH]   4.078
C-C   CC(=O)CC[CH]CCO + C[C](C)C         3.317
C-C   C[C](C)C(CCO)CCC(C)=O + [CH3]      3.595
C-H   [CH2]C(=O)CCC(CCO)C(C)(C)C + [H]   4.076
C-H   CC(=O)[CH]CC(CCO)C(C)(C)C + [H]    3.925
C-H   CC(=O)C[CH]C(CCO)C(C)(C)C + [H]    4.088
C-H   CC(=O)CC[C](CCO)C(C)(C)C + [H]     4.050
C-H   CC(=O)CCC([CH]CO)C(C)(C)C + [H]    4.127
C-H   CC(=O)CCC(C[CH]O)C(C)(C)C + [H]    4.048
O-H   CC(=O)CCC(CC[O])C(C)(C)C + [H]     4.538
C-H   [CH2]C(C)(C)C(CCO)CCC(C)=O + [H]   4.341

### Cc1nc(Cl)c2cc(C(F)(F)F)ccc2n1

bond  radicals formed                          bond dissociation enthalpy (eV)
C-C   [CH3] + FC(F)(F)c1ccc2n[c]nc(Cl)c2c1     4.524
C-Cl  Cc1n[c]c2cc(C(F)(F)F)ccc2n1 + [Cl]       3.950
C-C   Cc1nc(Cl)c2c[c]ccc2n1 + F[C](F)F         4.780
C-F   Cc1nc(Cl)c2cc([C](F)F)ccc2n1 + [F]       5.114
C-H   [CH2]c1nc(Cl)c2cc(C(F)(F)F)ccc2n1 + [H]  3.993
C-H   Cc1nc(Cl)c2[c]c(C(F)(F)F)ccc2n1 + [H]    4.992
C-H   Cc1nc(Cl)c2cc(C(F)(F)F)[c]cc2n1 + [H]    4.954
C-H   Cc1nc(Cl)c2cc(C(F)(F)F)c[c]c2n1 + [H]    5.026

### COC(CCC(C)=O)=NCCC(=O)O

bond  radicals formed                     bond dissociation enthalpy (eV)
C-O   [CH3] + CC(=O)CCC([O])=NCCC(=O)O    3.203
C-O   C[O] + CC(=O)CC[C]=NCCC(=O)O        4.272
C-C   CO[C]=NCCC(=O)O + [CH2]CC(C)=O      4.202
C-C   [CH2]C(=NCCC(=O)O)OC + [CH2]C(C)=O  3.461
C-C   [CH2]CC(=NCCC(=O)O)OC + C[C]=O      3.727
C-C   COC(CC[C]=O)=NCCC(=O)O + [CH3]      3.704
C-N   COC(=[N])CCC(C)=O + [CH2]CC(=O)O    3.600
C-C   [CH2]N=C(CCC(C)=O)OC + [CH2]C(=O)O  3.402
C-C   [CH2]CN=C(CCC(C)=O)OC + O=[C]O      4.156
C-O   COC(CCC(C)=O)=NCC[C]=O + [OH]       4.799
C-H   [CH2]OC(CCC(C)=O)=NCCC(=O)O + [H]   4.290
C-H   COC([CH]CC(C)=O)=NCCC(=O)O + [H]    4.109
C-H   COC(C[CH]C(C)=O)=NCCC(=O)O + [H]    3.977
C-H   [CH2]C(=O)CCC(=NCCC(=O)O)OC + [H]   4.158
C-H   COC(CCC(C)=O)=N[CH]CC(=O)O + [H]    3.909
C-H   COC(CCC(C)=O)=NC[CH]C(=O)O + [H]    4.257
O-H   COC(CCC(C)=O)=NCCC([O])=O + [H]     4.784

### O=Cc1ccnc(F)c1

bond  radicals formed         bond dissociation enthalpy (eV)
C-C   [CH]=O + Fc1c[c]ccn1    4.191
C-F   O=Cc1c[c]ncc1 + [F]     5.464
C-H   O=[C]c1ccnc(F)c1 + [H]  3.974
C-H   O=Cc1[c]cnc(F)c1 + [H]  5.009
C-H   O=Cc1c[c]nc(F)c1 + [H]  4.735
C-H   O=Cc1[c]c(F)ncc1 + [H]  5.014